## Computed conformers of C=C[C@@H]([SiH3])OC(=O)Cc1ccc(Cl)cc1 (isolated molecules, atoms numbered as in the SMILES, hydrogens last, machine-learned potential, ±0.4 kJ/mol)

conformer  shape                                                                                       ΔE (kJ/mol)
1          C1-C2-C3-Si4 -108°; C2-C3-O5-C6 87°; C3-O5-C6-O7 6°; O5-C6-C8-C9 81°; C6-C8-C9-C10 73°      0.00
2          C1-C2-C3-Si4 -112°; C2-C3-O5-C6 152°; C3-O5-C6-O7 -6°; O5-C6-C8-C9 -77°; C6-C8-C9-C10 -81°  3.74
3          C1-C2-C3-Si4 -115°; C2-C3-O5-C6 135°; C3-O5-C6-O7 3°; O5-C6-C8-C9 79°; C6-C8-C9-C10 -102°   4.56
4          C1-C2-C3-Si4 -114°; C2-C3-O5-C6 144°; C3-O5-C6-O7 2°; O5-C6-C8-C9 83°; C6-C8-C9-C10 85°     5.17
5          C1-C2-C3-Si4 -108°; C2-C3-O5-C6 153°; C3-O5-C6-O7 0°; O5-C6-C8-C9 -35°; C6-C8-C9-C10 99°    6.90